# Computed isomers of C5H5ClF2O (isolated molecules, 298.15 K, ±0.8 kJ/mol)

isomer: relative enthalpy (kJ/mol)
O=C(/C=C\Cl)CC(F)F: 8.8
O=C(/C=C/Cl)CC(F)F: 0.0